Distorted molecules: calculated forces (kcal/mol/Å, ±0.2) and positions (Å); atoms in the order of the SMILES, hydrogens last

O=CCOC(=O)/C=C/c1ccc(C(F)(F)F)cc1:

Energy above the relaxed shape: 193.9 kcal/mol

27
forces, positions
O -300.5 560.0 252.5 0.738 0.496 -5.009
C 268.3 -638.0 -288.5 1.220 -0.313 -5.367
C 4.0 30.5 53.9 1.841 -1.562 -4.571
O 4.4 -16.6 10.9 1.868 -1.011 -3.201
C 134.7 100.8 58.6 0.676 -1.148 -2.543
O -166.6 -114.4 -85.5 -0.184 -1.720 -2.971
C 256.6 17.4 -130.6 0.591 -0.457 -1.229
C -269.5 -24.1 138.1 -0.341 -0.542 -0.480
C 89.7 51.0 22.1 -0.628 -0.029 0.866
C -44.4 -64.0 -8.7 0.441 0.737 1.552
C 242.5 81.0 -92.7 0.218 1.126 2.860
C -203.2 -83.3 99.5 -0.910 1.138 3.399
C 119.3 54.6 67.6 -1.098 1.542 4.777
F -140.0 7.9 10.2 -2.218 1.736 5.239
F 9.6 -28.4 -5.4 -0.497 2.815 4.931
F 17.6 5.8 -42.9 -0.549 0.739 5.789
C 255.9 15.3 -220.2 -1.947 0.295 2.963
C 130.8 90.3 164.0 -1.821 -0.184 1.509
H 14.1 30.6 7.2 1.098 -0.780 -6.454
H 17.0 -2.0 -6.8 2.881 -1.596 -4.819
H -6.2 43.9 -8.4 1.462 -2.640 -4.598
H -15.2 4.0 -4.4 1.578 -0.075 -0.902
H 27.2 -0.3 -4.0 -1.313 -0.985 -0.843
H 1.5 7.5 -5.1 1.439 0.734 1.152
H -46.2 -37.6 -10.8 1.109 1.778 3.292
H -259.7 -12.2 108.7 -2.795 0.250 3.223
H -141.8 -80.0 -79.3 -2.520 -0.571 1.020

NC/C=C\C(=O)OC[C@@H]1CO1:

Energy above the relaxed shape: 93.4 kcal/mol

22
forces, positions
N -34.2 40.4 42.1 -2.959 1.720 0.991
C 18.5 -119.5 -85.0 -2.092 2.336 0.065
C -112.1 93.5 -48.8 -0.740 2.620 0.591
C 126.8 -183.1 16.4 0.208 1.850 0.768
C 167.3 127.2 43.2 0.113 0.264 0.483
O -171.2 -104.7 -34.1 -0.842 -0.295 0.307
O -6.5 55.2 1.2 1.353 -0.343 0.543
C -171.2 40.3 -34.4 1.423 -1.754 0.336
C 130.9 -82.0 152.0 1.312 -1.971 -1.254
C -94.1 201.3 -95.5 1.997 -3.249 -1.607
O -23.4 -31.2 -12.3 2.606 -1.818 -1.781
H 0.7 6.8 10.1 -2.567 0.846 1.311
H -6.7 -42.8 0.0 -3.035 2.471 1.719
H 11.6 60.2 43.1 -2.072 1.442 -0.824
H -13.4 34.6 -9.6 -2.550 3.144 -0.413
H 14.0 36.4 18.1 -0.611 3.656 0.647
H 12.8 22.8 3.8 1.185 2.002 1.155
H 93.6 -42.2 29.6 2.288 -1.920 0.781
H 49.2 -3.9 -48.0 0.494 -2.109 1.034
H -86.8 39.7 -56.0 0.488 -1.628 -1.657
H 109.2 -115.3 132.5 2.527 -3.786 -1.079
H -15.0 -33.7 -68.5 1.733 -3.561 -2.524

COC(=O)[C@@H]1NC(=O)[C@H]1CCO:

Energy above the relaxed shape: 43.8 kcal/mol

23
forces, positions
C 5.9 -4.1 -4.8 -1.531 -2.816 -1.989
O 10.4 -115.3 -75.8 -0.898 -2.048 -0.849
C -101.1 130.5 48.7 -1.573 -1.036 -0.640
O 74.6 -31.3 28.0 -2.643 -0.638 -1.183
C -23.3 3.4 -9.2 -0.926 -0.319 0.576
N 79.7 29.3 -16.5 -1.646 0.892 0.971
C -102.1 -35.8 50.8 -0.482 1.762 0.547
O 26.9 -1.8 -17.7 -0.441 2.950 0.692
C 21.1 45.1 -40.1 0.308 0.499 0.202
C -25.6 -72.8 28.3 1.644 0.343 0.899
C 7.2 37.2 72.3 2.687 1.347 0.607
O -64.8 15.9 -84.8 2.380 2.507 1.495
H 23.3 25.4 0.9 -2.540 -3.253 -1.741
H -1.4 -24.5 25.2 -1.564 -2.120 -2.878
H 4.2 5.0 -6.7 -0.865 -3.664 -2.108
H -10.9 5.7 -5.7 -0.686 -1.046 1.372
H -1.7 -5.3 -4.2 -2.629 1.105 0.995
H -5.2 -3.8 13.3 0.491 0.523 -0.900
H 8.3 -0.1 0.6 1.957 -0.655 0.565
H 18.9 15.4 -21.4 1.385 0.175 1.989
H -2.2 -24.0 -6.2 3.691 1.172 0.989
H -2.0 18.7 -21.5 2.757 1.512 -0.441
H 59.6 -12.6 46.3 1.510 2.878 1.018

C[S@@](=O)COCOCBr:

Energy above the relaxed shape: 40.6 kcal/mol

18
forces, positions
C -12.1 -31.0 -24.8 -0.310 -2.397 -0.135
S -25.9 73.3 153.4 0.943 -1.330 -0.800
O 44.4 -58.9 -115.2 1.597 -1.917 -1.877
C 43.9 -56.6 -136.4 -0.200 -0.044 -1.338
O -93.1 -65.0 53.9 -0.871 0.551 -0.410
C -91.9 126.3 -107.2 -0.523 1.743 0.002
O 118.9 23.7 39.1 0.647 1.816 0.506
C -16.0 -76.4 9.3 0.788 1.288 1.753
Br -6.8 19.8 22.3 -0.102 2.277 3.090
H -7.9 8.1 -4.9 0.226 -3.250 0.317
H 5.4 3.6 -5.6 -0.957 -1.925 0.609
H 8.0 4.0 23.3 -0.899 -2.752 -1.030
H -4.1 0.0 13.4 0.425 0.614 -1.985
H 1.8 24.3 29.4 -0.803 -0.638 -2.132
H 10.0 -23.8 44.6 -0.537 2.434 -0.990
H 4.0 -13.9 11.1 -1.336 2.202 0.577
H 16.4 29.8 -4.5 0.280 0.264 1.818
H 4.8 12.5 -1.1 1.823 1.114 2.002

C/N=N/Cc1ccc(Cl)cc1:

Energy above the relaxed shape: 6.7 kcal/mol

20
forces, positions
C -56.0 38.8 9.7 -2.764 -1.266 -2.076
N 1.7 -4.0 9.8 -2.196 -0.084 -1.423
N -13.2 -3.7 -20.6 -1.870 -0.285 -0.234
C 21.7 -12.4 15.7 -1.276 0.899 0.368
C -8.0 -3.7 32.1 0.199 0.590 0.582
C -22.4 -7.9 10.7 1.143 0.846 -0.400
C 31.1 12.0 -18.8 2.466 0.513 -0.218
C -35.9 -8.3 23.6 2.917 -0.002 0.978
Cl 9.3 0.5 -1.7 4.550 -0.429 1.239
C 14.6 -10.4 0.8 1.976 -0.243 2.013
C -7.2 4.7 8.1 0.625 0.021 1.809
H 23.8 -14.8 -26.3 -2.202 -1.425 -2.943
H 31.8 -11.0 17.6 -3.795 -0.949 -2.478
H 3.2 -9.9 2.0 -2.862 -2.096 -1.399
H 1.6 -0.6 0.2 -1.772 1.062 1.324
H -5.0 13.7 -13.8 -1.383 1.762 -0.249
H 3.0 5.9 -13.8 0.776 1.261 -1.311
H -4.9 -4.2 6.3 3.184 0.732 -1.012
H -6.1 9.5 -14.0 2.330 -0.704 2.951
H 17.0 5.9 -27.6 -0.090 -0.182 2.657

CC(=O)[C@@H](C=O)/C=C/Br:

Energy above the relaxed shape: 22.5 kcal/mol

16
forces, positions
C 109.6 13.2 -57.9 2.130 0.399 0.826
C -39.1 -5.2 -55.4 0.742 0.276 0.978
O -46.1 16.8 81.5 0.178 0.538 1.966
C -0.4 10.8 21.9 -0.094 -0.205 -0.246
C 43.3 -113.4 -37.8 -0.081 -1.660 -0.095
O -43.4 70.6 31.2 0.713 -2.483 -0.655
C -22.9 31.1 -71.1 -1.491 0.316 -0.185
C -15.3 -15.3 91.8 -2.082 0.793 -1.332
Br 23.1 -8.5 0.4 -3.877 1.492 -1.367
H -7.8 24.8 10.9 2.534 -0.539 0.325
H -12.9 -45.1 43.7 2.384 1.286 0.044
H -9.4 3.7 -15.5 2.657 0.537 1.789
H 7.9 1.8 -19.4 0.417 0.086 -1.133
H -2.7 17.4 3.7 -0.817 -2.169 0.550
H -5.3 -5.5 27.7 -2.048 0.396 0.703
H 21.3 2.7 -55.7 -1.590 0.778 -2.224

C/N=C(/Cl)Cc1ccc([N+](=O)[O-])cc1:

Energy above the relaxed shape: 66.1 kcal/mol

23
forces, positions
C -0.4 0.9 0.5 -2.817 -0.353 2.355
N 0.0 0.9 -0.5 -2.894 -1.056 1.091
C 0.4 -1.5 1.9 -2.400 -0.586 0.040
Cl 0.1 -0.1 -0.6 -2.543 -1.560 -1.413
C 7.0 -2.2 10.5 -1.659 0.703 -0.223
C -71.7 25.6 -147.6 -0.187 0.454 -0.438
C -15.1 5.5 -35.3 0.353 0.440 -1.722
C 1.1 0.2 -3.6 1.705 0.194 -1.921
C 34.5 -5.9 -12.7 2.502 -0.041 -0.813
N 2.4 0.1 -8.0 3.933 -0.302 -1.012
O 1.4 -0.3 0.3 4.360 -0.277 -2.157
O -1.3 0.2 1.8 4.610 -0.529 -0.020
C 159.6 -26.9 -53.3 1.997 -0.038 0.478
C -142.3 3.6 319.0 0.768 0.210 0.356
H 0.4 0.2 -0.2 -2.342 -1.014 3.077
H -0.4 -0.4 -0.2 -3.831 -0.169 2.704
H 0.3 -0.9 0.0 -2.273 0.593 2.333
H 1.0 -0.1 1.2 -1.804 1.383 0.612
H 2.7 -0.3 -0.7 -2.091 1.163 -1.110
H 2.2 -0.1 -4.2 -0.290 0.617 -2.574
H -0.1 -0.2 0.8 2.141 0.182 -2.907
H -11.1 1.6 4.8 2.657 -0.225 1.310
H 29.3 0.0 -74.1 0.233 0.214 1.656

O=N[C@@H](CB(O)O)CC(=O)O:

Energy above the relaxed shape: 224.6 kcal/mol

19
forces, positions
O -60.0 -52.6 4.2 2.114 0.682 -0.577
N 241.0 29.2 -143.4 1.245 -0.261 -0.627
C -140.8 114.3 217.7 0.199 -0.201 0.050
C 294.5 56.8 -302.7 -0.876 0.659 -0.509
B 330.0 -155.9 126.9 -0.810 2.248 -0.912
O 52.6 -68.4 -1.8 0.344 3.034 -0.450
O -352.4 310.9 -86.1 -1.669 2.998 -1.028
C 35.3 -76.7 -21.2 -0.349 -1.483 0.429
C -134.3 183.6 -93.7 0.853 -2.405 1.229
O 24.0 -101.9 25.4 1.650 -1.585 1.657
O -64.8 84.8 -94.4 0.379 -3.651 1.162
H -4.4 -29.2 -42.3 0.427 0.426 1.084
H -336.8 -62.5 156.1 -1.653 0.551 -0.173
H -1.3 28.2 76.0 -1.001 0.146 -1.775
H -39.3 31.3 -18.2 1.131 2.450 -0.173
H 32.7 -136.4 11.6 -1.785 4.151 -1.103
H 3.1 -17.3 2.7 -0.660 -1.915 -0.526
H -17.8 -2.2 28.5 -1.257 -1.350 0.948
H 138.7 -136.0 154.7 0.934 -3.930 1.730